Conformers (computed, gas phase, atoms numbered as in the SMILES, hydrogens last, ±0.1 kcal/mol)

**COC(=O)[C@H](/C=N\O)[P@@](C)n1ncnn1**

{"conformer": "1", "shape": "C1-O2-C3-O4 4°; O2-C3-C5-C6 -152°; C3-C5-C6-N7 144°; C6-N7-O8-H21 -176°; C3-C5-P9-C10 -165°", "energy_above_the_lowest_kcal_per_mol": 0.00}
{"conformer": "2", "shape": "C1-O2-C3-O4 -3°; O2-C3-C5-C6 31°; C3-C5-C6-N7 152°; C6-N7-O8-H21 180°; C3-C5-P9-C10 -54°", "energy_above_the_lowest_kcal_per_mol": 0.08}
{"conformer": "3", "shape": "C1-O2-C3-O4 4°; O2-C3-C5-C6 -154°; C3-C5-C6-N7 159°; C6-N7-O8-H21 178°; C3-C5-P9-C10 -70°", "energy_above_the_lowest_kcal_per_mol": 0.77}
{"conformer": "4", "shape": "C1-O2-C3-O4 1°; O2-C3-C5-C6 -141°; C3-C5-C6-N7 147°; C6-N7-O8-H21 -179°; C3-C5-P9-C10 81°", "energy_above_the_lowest_kcal_per_mol": 1.08}

**COC(=O)[C@H](C=O)OC(=O)c1nn[nH]n1**

{"conformer": "1", "shape": "C1-O2-C3-O4 4°; O2-C3-C5-C6 147°; C3-C5-C6-O7 -147°; C3-C5-O8-C9 64°; C5-O8-C9-O10 -4°", "energy_above_the_lowest_kcal_per_mol": 0.00}
{"conformer": "2", "shape": "C1-O2-C3-O4 -1°; O2-C3-C5-C6 -39°; C3-C5-C6-O7 -141°; C3-C5-O8-C9 65°; C5-O8-C9-O10 -2°", "energy_above_the_lowest_kcal_per_mol": 0.50}
{"conformer": "3", "shape": "C1-O2-C3-O4 0°; O2-C3-C5-C6 129°; C3-C5-C6-O7 -133°; C3-C5-O8-C9 -158°; C5-O8-C9-O10 7°", "energy_above_the_lowest_kcal_per_mol": 0.55}
{"conformer": "4", "shape": "C1-O2-C3-O4 -1°; O2-C3-C5-C6 -37°; C3-C5-C6-O7 -142°; C3-C5-O8-C9 64°; C5-O8-C9-O10 -1°", "energy_above_the_lowest_kcal_per_mol": 0.68}
{"conformer": "5", "shape": "C1-O2-C3-O4 0°; O2-C3-C5-C6 -55°; C3-C5-C6-O7 -123°; C3-C5-O8-C9 -161°; C5-O8-C9-O10 6°", "energy_above_the_lowest_kcal_per_mol": 0.98}

**COC(=O)[C@H](C=O)[P@](C)c1cccc(Cl)c1OC(F)(F)F**

{"conformer": "1", "shape": "C1-O2-C3-O4 3°; O2-C3-C5-C6 -143°; C3-C5-C6-O7 158°; C3-C5-P8-C9 72°; C5-P8-C10-C11 89°", "energy_above_the_lowest_kcal_per_mol": 0.00}
{"conformer": "2", "shape": "C1-O2-C3-O4 2°; O2-C3-C5-C6 -127°; C3-C5-C6-O7 2°; C3-C5-P8-C9 63°; C5-P8-C10-C11 110°", "energy_above_the_lowest_kcal_per_mol": 0.85}
{"conformer": "3", "shape": "C1-O2-C3-O4 1°; O2-C3-C5-C6 -125°; C3-C5-C6-O7 -2°; C3-C5-P8-C9 62°; C5-P8-C10-C11 85°", "energy_above_the_lowest_kcal_per_mol": 1.75}
{"conformer": "4", "shape": "C1-O2-C3-O4 2°; O2-C3-C5-C6 -146°; C3-C5-C6-O7 152°; C3-C5-P8-C9 -161°; C5-P8-C10-C11 -47°", "energy_above_the_lowest_kcal_per_mol": 2.02}
{"conformer": "5", "shape": "C1-O2-C3-O4 0°; O2-C3-C5-C6 -144°; C3-C5-C6-O7 142°; C3-C5-P8-C9 -79°; C5-P8-C10-C11 51°", "energy_above_the_lowest_kcal_per_mol": 2.27}

**COC(=O)[C@H](C=O)[P@@](C)c1cccc(Cl)c1OC(F)(F)F**

{"conformer": "1", "shape": "C1-O2-C3-O4 2°; O2-C3-C5-C6 -139°; C3-C5-C6-O7 156°; C3-C5-P8-C9 79°; C5-P8-C10-C11 -111°", "energy_above_the_lowest_kcal_per_mol": 0.00}
{"conformer": "2", "shape": "C1-O2-C3-O4 2°; O2-C3-C5-C6 -139°; C3-C5-C6-O7 157°; C3-C5-P8-C9 79°; C5-P8-C10-C11 -112°", "energy_above_the_lowest_kcal_per_mol": 0.17}
{"conformer": "3", "shape": "C1-O2-C3-O4 -4°; O2-C3-C5-C6 31°; C3-C5-C6-O7 148°; C3-C5-P8-C9 -72°; C5-P8-C10-C11 -105°", "energy_above_the_lowest_kcal_per_mol": 0.29}
{"conformer": "4", "shape": "C1-O2-C3-O4 -2°; O2-C3-C5-C6 39°; C3-C5-C6-O7 141°; C3-C5-P8-C9 -164°; C5-P8-C10-C11 -92°", "energy_above_the_lowest_kcal_per_mol": 0.63}
{"conformer": "5", "shape": "C1-O2-C3-O4 0°; O2-C3-C5-C6 -70°; C3-C5-C6-O7 -134°; C3-C5-P8-C9 78°; C5-P8-C10-C11 -115°", "energy_above_the_lowest_kcal_per_mol": 3.31}

**COC(=O)[C@H](C=O)c1nccn1CCO**

{"conformer": "1", "shape": "C1-O2-C3-O4 2°; O2-C3-C5-C6 175°; C3-C5-C6-O7 131°; C3-C5-C8-N9 54°; C11-N12-C13-C14 -90°", "energy_above_the_lowest_kcal_per_mol": 0.00}
{"conformer": "2", "shape": "C1-O2-C3-O4 -3°; O2-C3-C5-C6 -78°; C3-C5-C6-O7 -11°; C3-C5-C8-N9 -116°; C11-N12-C13-C14 -71°", "energy_above_the_lowest_kcal_per_mol": 0.42}
{"conformer": "3", "shape": "C1-O2-C3-O4 3°; O2-C3-C5-C6 -172°; C3-C5-C6-O7 -122°; C3-C5-C8-N9 -121°; C11-N12-C13-C14 65°", "energy_above_the_lowest_kcal_per_mol": 0.61}
{"conformer": "4", "shape": "C1-O2-C3-O4 -3°; O2-C3-C5-C6 -79°; C3-C5-C6-O7 -9°; C3-C5-C8-N9 -113°; C11-N12-C13-C14 -79°", "energy_above_the_lowest_kcal_per_mol": 1.11}
{"conformer": "5", "shape": "C1-O2-C3-O4 -1°; O2-C3-C5-C6 20°; C3-C5-C6-O7 108°; C3-C5-C8-N9 96°; C11-N12-C13-C14 88°", "energy_above_the_lowest_kcal_per_mol": 1.69}

**COC(=O)[C@H](CC(F)(F)n1nnnc1C=O)C(=O)N[C@H]1C[C@H]1OC**

{"conformer": "1", "shape": "C1-O2-C3-O4 1°; O2-C3-C5-C6 14°; C3-C5-C6-C7 80°; C5-C6-C7-F8 174°; C6-C7-N10-N11 96°; hydrogen bond N19-H···O4 2.11 Å", "energy_above_the_lowest_kcal_per_mol": 0.00}
{"conformer": "2", "shape": "C1-O2-C3-O4 -2°; O2-C3-C5-C6 -100°; C3-C5-C6-C7 81°; C5-C6-C7-F8 45°; C6-C7-N10-N11 -13°; hydrogen bond N19-H···O4 1.98 Å", "energy_above_the_lowest_kcal_per_mol": 1.93}
{"conformer": "3", "shape": "C1-O2-C3-O4 5°; O2-C3-C5-C6 -172°; C3-C5-C6-C7 128°; C5-C6-C7-F8 57°; C6-C7-N10-N11 106°", "energy_above_the_lowest_kcal_per_mol": 2.95}
{"conformer": "4", "shape": "C1-O2-C3-O4 5°; O2-C3-C5-C6 -165°; C3-C5-C6-C7 92°; C5-C6-C7-F8 -51°; C6-C7-N10-N11 2°; hydrogen bond N19-H···N11 2.29 Å", "energy_above_the_lowest_kcal_per_mol": 3.36}
{"conformer": "5", "shape": "C1-O2-C3-O4 -1°; O2-C3-C5-C6 -7°; C3-C5-C6-C7 -65°; C5-C6-C7-F8 -5°; C6-C7-N10-N11 9°; hydrogen bond N19-H···O4 1.99 Å", "energy_above_the_lowest_kcal_per_mol": 3.95}